# Deprotonation enthalpies, computed (gas phase, 298.15 K, machine-learned potential, ±0.02 eV)

## NC1C=CCC1

| ion formed | atom | deprotonation enthalpy (eV) |
| --- | --- | --- |
| [NH-]C1C=CCC1 | N | 17.061 |

## CC(C)CCCOO

| ion formed | atom | deprotonation enthalpy (eV) |
| --- | --- | --- |
| CC(C)CCCO[O-] | O | 15.956 |

## CSc1c[nH]c2cc(S)ccc12

| ion formed | atom | deprotonation enthalpy (eV) |
| --- | --- | --- |
| CSc1c[n-]c2cc(S)ccc12 | N | 14.660 |
| CSc1c[nH]c2cc([S-])ccc12 | S | 14.684 |

## C#CC=CO

| ion formed | atom | deprotonation enthalpy (eV) |
| --- | --- | --- |
| C#CC=C[O-] | O | 14.965 |
| [C-]#CC=CO | C | 16.005 |

## NC(=O)CC(N)CBr

| ion formed | atom | deprotonation enthalpy (eV) |
| --- | --- | --- |
| [NH-]C(=O)CC(N)CBr | N | 15.229 |
| NC(=O)[CH-]C(N)CBr | C | 15.785 |
| [NH-]C(CBr)CC(N)=O | N | 15.820 |